Conformers, computed (gas phase, atoms numbered as in the SMILES, hydrogens last, from a machine-learned potential, ±0.4 kJ/mol)

**Cc1ccc(B(O)O)c(O)c1**

conformer	shape	energy above the lowest (kJ/mol)
1	C4-C5-B6-O7 0°; C5-B6-O7-H17 180°; C5-B6-O8-H18 180°; C5-C9-O10-H19 0°; hydrogen bond O10-H···O8 1.85 Å	0.00
2	C4-C5-B6-O7 25°; C5-B6-O7-H17 -176°; C5-B6-O8-H18 8°; C5-C9-O10-H19 36°	9.40

**CCSC[S@@](C)=O**

conformer	shape	energy above the lowest (kJ/mol)
1	C1-C2-S3-C4 -54°; C2-S3-C4-S5 -70°; S3-C4-S5-C6 -57°	0.00
2	C1-C2-S3-C4 72°; C2-S3-C4-S5 76°; S3-C4-S5-C6 73°	0.10
3	C1-C2-S3-C4 -67°; C2-S3-C4-S5 94°; S3-C4-S5-C6 69°	1.33
4	C1-C2-S3-C4 117°; C2-S3-C4-S5 -75°; S3-C4-S5-C6 -60°	2.14
5	C1-C2-S3-C4 58°; C2-S3-C4-S5 71°; S3-C4-S5-C6 178°	2.61